**Bonds broken and formed (calculated, gas phase, 298.15 K, bond dissociation enthalpies in kJ/mol, ±2 kJ/mol)**

O=Cc1cccc(OCC(=O)O)c1 + hydrogen fluoride, F → O=CF + O=C(O)COc1ccccc1: ΔH 13 kJ/mol
  broken: C-C in O=Cc1cccc(OCC(=O)O)c1 418, F-H in hydrogen fluoride, F 570
  formed: C-F in O=CF 504, C-H in O=C(O)COc1ccccc1 471

O=Cc1cccc(OCC(F)(F)F)c1 + hydrogen sulfide, S → O=Cc1cccc(S)c1 + OCC(F)(F)F: ΔH -9 kJ/mol
  broken: C-O in O=Cc1cccc(OCC(F)(F)F)c1 428, S-H in hydrogen sulfide, S 380
  formed: C-S in O=Cc1cccc(S)c1 367, O-H in OCC(F)(F)F 450

O=Cc1cccc(OCC2CC2)c1 + methane, C → CCOc1cccc(C=O)c1 + cyclopropane, C1CC1: ΔH 18 kJ/mol
  broken: C-C in O=Cc1cccc(OCC2CC2)c1 410, C-H in methane, C 438
  formed: C-C in CCOc1cccc(C=O)c1 375, C-H in cyclopropane, C1CC1 455